# Electron affinities of radicals (computed, isolated molecules, 298.15 K, from a machine-learned potential, ±0.03 eV)

radical	anion	electron affinity (eV)
CC(CCc1ccccc1)OC(=O)[CH]Br	CC(CCc1ccccc1)OC(=O)[CH-]Br	2.146
CC(CCO)OC(=O)[CH]c1cccs1	CC(CCO)OC(=O)[CH-]c1cccs1	2.202
CC(CCCO)OC(=O)[CH]OC(F)(F)F	CC(CCCO)OC(=O)[CH-]OC(F)(F)F	2.415
CC(CCC[O])OC(=O)COC(F)(F)F	CC(CCC[O-])OC(=O)COC(F)(F)F	2.469
CC(CCF)OC(=O)[CH]c1ccncc1	CC(CCF)OC(=O)[CH-]c1ccncc1	2.586
CC(CCF)OC(=O)[CH]c1ccc([N+](=O)[O-])cc1	CC(CCF)OC(=O)[CH-]c1ccc([N+](=O)[O-])cc1	2.899
CC(CCCl)OC(=O)[CH]C(F)(F)F	CC(CCCl)OC(=O)[CH-]C(F)(F)F	2.919
CC(CCCl)OC(=O)[CH]C=O	CC(CCCl)OC(=O)[CH-]C=O	3.012